**Reaction enthalpies from bond strengths, computed (isolated molecules, 298.15 K, bond dissociation enthalpies in kJ/mol, ±3 kJ/mol)**

CS(=O)(=O)c1ccc2cc(C(N)=O)oc2c1 + chloromethane (CCl) → methane (C) + CS(=O)(=O)c1cc(Cl)c2cc(C(N)=O)oc2c1: ΔH -17.1 kJ/mol
  broken: H-C in CS(=O)(=O)c1ccc2cc(C(N)=O)oc2c1 478.1, C-Cl in chloromethane (CCl) 349.7
  formed: H-C in methane (C) 438.0, C-Cl in CS(=O)(=O)c1cc(Cl)c2cc(C(N)=O)oc2c1 406.9